Bonds broken and formed, computed (isolated molecules, 298.15 K, bond dissociation enthalpies in kJ/mol, ±2 kJ/mol)

C=Cc1cnccc1C(C)(C)C + C (methane) → CC (ethane) + C=Cc1cnccc1C(C)C: ΔH 4.6 kJ/mol
  broken: C-C in C=Cc1cnccc1C(C)(C)C 313.9, C-H in C (methane) 438.0
  formed: C-C in CC (ethane) 376.5, C-H in C=Cc1cnccc1C(C)C 370.8

N#CC=CCC(=O)O + C (methane) → CCC(=O)O (propionic acid) + C=CC#N (acrylonitrile): ΔH 19.2 kJ/mol
  broken: C-C in N#CC=CCC(=O)O 418.5, C-H in C (methane) 438.0
  formed: C-C in CCC(=O)O (propionic acid) 362.8, C-H in C=CC#N (acrylonitrile) 474.5